# Conformers, computed (gas phase, atoms numbered as in the SMILES, hydrogens last, ±0.004 eV)

## CP(C)/C=C\C#N

| conformer | shape | ΔE (eV) |
| --- | --- | --- |
| 1 | C1-P2-C4-C5 -149° | 0.000 |
| 2 | C1-P2-C4-C5 52° | 0.122 |

15
CP(C)/C=C\C#N conformer 1, 0.000 eV
C -1.51 -1.57 0.06
P -0.99 0.13 -0.42
C -0.59 0.80 1.24
C 0.63 -0.29 -1.10
C 1.76 0.45 -1.12
C 1.88 1.73 -0.51
N 2.00 2.78 -0.03
H -1.62 -2.18 -0.83
H -0.79 -2.05 0.73
H -2.48 -1.51 0.55
H -0.23 1.83 1.16
H 0.16 0.20 1.75
H -1.51 0.81 1.82
H 0.66 -1.22 -1.65
H 2.64 0.09 -1.64

15
CP(C)/C=C\C#N conformer 2, 0.122 eV
C -0.44 1.75 -0.06
P 0.30 0.62 1.19
C 1.78 0.05 0.28
C -0.81 -0.85 1.03
C -1.17 -1.54 -0.05
C -0.75 -1.25 -1.39
N -0.42 -1.04 -2.48
H 0.18 2.64 -0.10
H -0.51 1.32 -1.05
H -1.43 2.05 0.27
H 2.25 -0.77 0.83
H 2.49 0.87 0.25
H 1.58 -0.28 -0.74
H -1.22 -1.20 1.97
H -1.84 -2.39 0.03

## CSC[Si](C)(C)C1(NC(=O)c2cc[nH]c2)CCCC1

| conformer | shape | ΔE (eV) |
| --- | --- | --- |
| 1 | C1-S2-C3-Si4 165°; S2-C3-Si4-C5 61°; C3-Si4-C7-N8 -22°; Si4-C7-N8-C9 -58°; C7-N8-C9-O10 -13° | 0.000 |
| 2 | C1-S2-C3-Si4 172°; S2-C3-Si4-C5 50°; C3-Si4-C7-N8 25°; Si4-C7-N8-C9 57°; C7-N8-C9-O10 -5° | 0.096 |
| 3 | C1-S2-C3-Si4 -168°; S2-C3-Si4-C5 -40°; C3-Si4-C7-N8 -94°; Si4-C7-N8-C9 56°; C7-N8-C9-O10 -2° | 0.140 |
| 4 | C1-S2-C3-Si4 89°; S2-C3-Si4-C5 -43°; C3-Si4-C7-N8 101°; Si4-C7-N8-C9 -59°; C7-N8-C9-O10 6° | 0.143 |
| 5 | C1-S2-C3-Si4 177°; S2-C3-Si4-C5 157°; C3-Si4-C7-N8 177°; Si4-C7-N8-C9 173°; C7-N8-C9-O10 -5° | 0.204 |

## CN(C)[C@@H]1CC[C@@](/C=N/O)(C(=O)OCOC(F)(F)F)CN1CN

| conformer | shape | ΔE (eV) |
| --- | --- | --- |
| 1 | C1-N2-C4-C5 -146°; C6-C7-C8-N9 30°; C8-N9-O10-H36 179°; C6-C7-C11-O12 6°; C7-C11-O13-C14 -175°; N2 on C4 equatorial; C8 on C7 axial; C11 on C7 equatorial; C22 on N21 equatorial | 0.000 |
| 2 | C1-N2-C4-C5 -50°; C6-C7-C8-N9 14°; C8-N9-O10-H36 -179°; C6-C7-C11-O12 11°; C7-C11-O13-C14 178°; N2 on C4 equatorial; C8 on C7 axial; C11 on C7 equatorial; C22 on N21 axial | 0.035 |
| 3 | C1-N2-C4-C5 55°; C6-C7-C8-N9 104°; C8-N9-O10-H36 180°; C6-C7-C11-O12 -9°; C7-C11-O13-C14 -176° | 0.077 |
| 4 | C1-N2-C4-C5 -163°; C6-C7-C8-N9 6°; C8-N9-O10-H36 -180°; C6-C7-C11-O12 6°; C7-C11-O13-C14 177°; N2 on C4 equatorial; C8 on C7 axial; C11 on C7 equatorial; C22 on N21 axial | 0.087 |
| 5 | C1-N2-C4-C5 -174°; C6-C7-C8-N9 -163°; C8-N9-O10-H36 -177°; C6-C7-C11-O12 117°; C7-C11-O13-C14 -178°; N2 on C4 equatorial; C8 on C7 axial; C11 on C7 equatorial; C22 on N21 axial | 0.120 |

## CN(C)[C@@H]1CC[C@](/C=N/O)(C(=O)OCOC(F)(F)F)CN1CN

| conformer | shape | ΔE (eV) |
| --- | --- | --- |
| 1 | C1-N2-C4-C5 57°; C6-C7-C8-N9 -4°; C8-N9-O10-H36 180°; C6-C7-C11-O12 11°; C7-C11-O13-C14 171°; N2 on C4 equatorial; C8 on C7 equatorial; C11 on C7 axial; C22 on N21 equatorial | 0.000 |
| 2 | C1-N2-C4-C5 56°; C6-C7-C8-N9 -4°; C8-N9-O10-H36 180°; C6-C7-C11-O12 7°; C7-C11-O13-C14 177°; N2 on C4 equatorial; C8 on C7 equatorial; C11 on C7 axial; C22 on N21 equatorial | 0.026 |
| 3 | C1-N2-C4-C5 -55°; C6-C7-C8-N9 126°; C8-N9-O10-H36 178°; C6-C7-C11-O12 5°; C7-C11-O13-C14 175° | 0.138 |
| 4 | C1-N2-C4-C5 55°; C6-C7-C8-N9 4°; C8-N9-O10-H36 179°; C6-C7-C11-O12 159°; C7-C11-O13-C14 -175° | 0.224 |
| 5 | C1-N2-C4-C5 -52°; C6-C7-C8-N9 -7°; C8-N9-O10-H36 180°; C6-C7-C11-O12 136°; C7-C11-O13-C14 -177°; N2 on C4 axial; C8 on C7 axial; C11 on C7 equatorial; C22 on N21 axial | 0.240 |

## Brc1ccc2c(Cc3ccccc3)c[nH]c2c1

| conformer | shape | ΔE (eV) |
| --- | --- | --- |
| 1 | C5-C6-C7-C8 -180°; C6-C7-C8-C9 -87° | 0.000 |
| 2 | C5-C6-C7-C8 56°; C6-C7-C8-C9 -136° | 0.002 |
| 3 | C5-C6-C7-C8 60°; C6-C7-C8-C9 44° | 0.003 |
| 4 | C5-C6-C7-C8 62°; C6-C7-C8-C9 -128° | 0.007 |

## CC(=O)N[C@@H](C)CCC(C)(C)C

| conformer | shape | ΔE (eV) |
| --- | --- | --- |
| 1 | C1-C2-N4-C5 178°; C2-N4-C5-C6 134°; N4-C5-C7-C8 62°; C5-C7-C8-C9 178°; C7-C8-C9-C10 180° | 0.000 |
| 2 | C1-C2-N4-C5 -177°; C2-N4-C5-C6 82°; N4-C5-C7-C8 64°; C5-C7-C8-C9 177°; C7-C8-C9-C10 -62° | 0.005 |
| 3 | C1-C2-N4-C5 177°; C2-N4-C5-C6 159°; N4-C5-C7-C8 171°; C5-C7-C8-C9 -172°; C7-C8-C9-C10 -58° | 0.008 |
| 4 | C1-C2-N4-C5 -177°; C2-N4-C5-C6 77°; N4-C5-C7-C8 175°; C5-C7-C8-C9 -173°; C7-C8-C9-C10 -60° | 0.021 |
| 5 | C1-C2-N4-C5 179°; C2-N4-C5-C6 79°; N4-C5-C7-C8 176°; C5-C7-C8-C9 -171°; C7-C8-C9-C10 64° | 0.022 |